Acidities (computed, gas phase, 298.15 K, from a machine-learned potential, ±0.02 eV)

COC(=O)N1CC(CO)CC1=O:

ion formed,atom,deprotonation enthalpy (eV)
COC(=O)N1CC(CO)[CH-]C1=O,C,15.397
COC(=O)N1CC(C[O-])CC1=O,O,15.645

COC(=O)N1CC(Cc2ccccc2)CC1=O:

ion formed,atom,deprotonation enthalpy (eV)
COC(=O)N1CC(Cc2ccccc2)[CH-]C1=O,C,15.604

COC(=O)N1CC(F)CC1=O:

ion formed,atom,deprotonation enthalpy (eV)
COC(=O)N1CC(F)[CH-]C1=O,C,15.187